Calculated bond dissociation enthalpy by substituent (gas phase, 298.15 K, ±0.02 eV):

substituent: molecule | product | bond dissociation enthalpy (eV)
methylthio: CSC(C)(C)CC(=O)O | CSC(C)(C)[CH]C(=O)O + [H] | 4.029
carbamoyl: CC(C)(CC(=O)O)C(N)=O | CC(C)([CH]C(=O)O)C(N)=O + [H] | 4.050
mercapto: CC(C)(S)CC(=O)O | CC(C)(S)[CH]C(=O)O + [H] | 4.061
tert-butyl: CC(C)(C)C(C)(C)CC(=O)O | CC(C)(C)C(C)(C)[CH]C(=O)O + [H] | 4.080
vinyl: C=CC(C)(C)CC(=O)O | C=CC(C)(C)[CH]C(=O)O + [H] | 4.103
benzyl: CC(C)(CC(=O)O)Cc1ccccc1 | CC(C)([CH]C(=O)O)Cc1ccccc1 + [H] | 4.107
bromo: CC(C)(Br)CC(=O)O | CC(C)(Br)[CH]C(=O)O + [H] | 4.115
cyclopropyl: CC(C)(CC(=O)O)C1CC1 | CC(C)([CH]C(=O)O)C1CC1 + [H] | 4.123
formyl: CC(C)(C=O)CC(=O)O | CC(C)([CH]C(=O)O)C=O + [H] | 4.127
acetoxy: CC(=O)OC(C)(C)CC(=O)O | CC(=O)OC(C)(C)[CH]C(=O)O + [H] | 4.138
trifluoromethyl: CC(C)(CC(=O)O)C(F)(F)F | CC(C)([CH]C(=O)O)C(F)(F)F + [H] | 4.139
methoxycarbonyl: COC(=O)C(C)(C)CC(=O)O | COC(=O)C(C)(C)[CH]C(=O)O + [H] | 4.148
acetamido: CC(=O)NC(C)(C)CC(=O)O | CC(=O)NC(C)(C)[CH]C(=O)O + [H] | 4.149
fluoro: CC(C)(F)CC(=O)O | CC(C)(F)[CH]C(=O)O + [H] | 4.159
methoxy: COC(C)(C)CC(=O)O | COC(C)(C)[CH]C(=O)O + [H] | 4.161
chloro: CC(C)(Cl)CC(=O)O | CC(C)(Cl)[CH]C(=O)O + [H] | 4.174
acetyl: CC(=O)C(C)(C)CC(=O)O | CC(=O)C(C)(C)[CH]C(=O)O + [H] | 4.184
amino: CC(C)(N)CC(=O)O | CC(C)(N)[CH]C(=O)O + [H] | 4.189
nitro: CC(C)(CC(=O)O)[N+](=O)[O-] | CC(C)([CH]C(=O)O)[N+](=O)[O-] + [H] | 4.191
hydroxymethyl: CC(C)(CO)CC(=O)O | CC(C)([CH]C(=O)O)CO + [H] | 4.199

4-aminophenyl: C=CC(OC(=O)CC=O)c1ccc(N)cc1 | [CH]=C + Nc1ccc([CH]OC(=O)CC=O)cc1 | 3.836
methoxycarbonyl: C=CC(OC(=O)CC=O)C(=O)OC | [CH]=C + COC(=O)[CH]OC(=O)CC=O | 4.104
dimethylamino: C=CC(OC(=O)CC=O)N(C)C | [CH]=C + CN(C)[CH]OC(=O)CC=O | 4.244
fluoromethyl: C=CC(CF)OC(=O)CC=O | [CH]=C + O=CCC(=O)O[CH]CF | 4.294
H: C=CCOC(=O)CC=O | [CH]=C + [CH2]OC(=O)CC=O | 4.332
2-oxopropyl: C=CC(CC(C)=O)OC(=O)CC=O | [CH]=C + CC(=O)C[CH]OC(=O)CC=O | 4.340
hydroxy: C=CC(O)OC(=O)CC=O | [CH]=C + O=CCC(=O)O[CH]O | 4.362
bromo: C=CC(Br)OC(=O)CC=O | [CH]=C + O=CCC(=O)O[CH]Br | 4.423
methylsulfonyl: C=CC(OC(=O)CC=O)S(C)(=O)=O | [CH]=C + CS(=O)(=O)[CH]OC(=O)CC=O | 4.468

bromo: OC(CS)CBr | O[CH]CBr + [CH2]S | 3.386
acetoxy: CC(=O)OCC(O)CS | CC(=O)OC[CH]O + [CH2]S | 3.396
methylsulfonyl: CS(=O)(=O)CC(O)CS | CS(=O)(=O)C[CH]O + [CH2]S | 3.405
acetamido: CC(=O)NCC(O)CS | CC(=O)NC[CH]O + [CH2]S | 3.434
amino: NCC(O)CS | NC[CH]O + [CH2]S | 3.457
hydroxymethyl: OCCC(O)CS | O[CH]CCO + [CH2]S | 3.465
nitro: O=[N+]([O-])CC(O)CS | O=[N+]([O-])C[CH]O + [CH2]S | 3.473
mercapto: OC(CS)CS | O[CH]CS + [CH2]S | 3.485
carbamoyl: NC(=O)CC(O)CS | NC(=O)C[CH]O + [CH2]S | 3.509
fluoro: OC(CF)CS | O[CH]CF + [CH2]S | 3.510
formyl: O=CCC(O)CS | O=CC[CH]O + [CH2]S | 3.513
cyclopropyl: OC(CS)CC1CC1 | O[CH]CC1CC1 + [CH2]S | 3.514
vinyl: C=CCC(O)CS | C=CC[CH]O + [CH2]S | 3.524
phenyl: OC(CS)Cc1ccccc1 | O[CH]Cc1ccccc1 + [CH2]S | 3.564
H: CC(O)CS | C[CH]O + [CH2]S | 3.569
ethyl: CCCC(O)CS | CCC[CH]O + [CH2]S | 3.569
ethynyl: C#CCC(O)CS | C#CC[CH]O + [CH2]S | 3.581
benzyl: OC(CS)CCc1ccccc1 | O[CH]CCc1ccccc1 + [CH2]S | 3.587
methyl: CCC(O)CS | CC[CH]O + [CH2]S | 3.590
cyano: N#CCC(O)CS | N#CC[CH]O + [CH2]S | 3.612